## Calculated geometry of CP(C)CC(=O)OCc1ccc([N+](=O)[O-])cc1, C11H14NO4P (isolated molecules, Å, at the energy minimum)

31
C11H14NO4P
C -1.63 1.15 1.83
H -3.00 -1.43 1.06
H 0.43 0.27 -2.33
C -1.13 0.46 0.61
O -1.40 0.77 -0.53
H 2.61 -1.73 0.77
H -3.84 0.72 -0.09
O 4.92 1.58 -3.17
H -5.31 0.76 0.92
H -0.66 -1.42 -0.96
H -0.97 0.95 2.68
H -2.57 -1.60 2.78
O 6.02 0.56 -1.61
H 4.73 -0.75 -0.10
C -4.29 1.13 0.82
O -0.37 -0.61 0.93
C 2.55 0.58 -2.34
C 1.38 -0.80 -0.73
H 2.57 1.23 -3.20
H 0.28 -2.37 0.21
H -1.66 2.23 1.65
P -3.36 0.66 2.33
C 1.37 0.04 -1.85
N 4.99 0.85 -2.20
C 3.74 0.28 -1.69
C 2.59 -1.08 -0.10
C 3.78 -0.54 -0.57
C 0.11 -1.38 -0.19
H -4.27 -1.57 2.29
C -3.28 -1.16 2.08
H -4.33 2.21 0.74

Rotational constants (GHz): 1.312, 0.150, 0.144